A distorted molecule: calculated positions (Å), relaxed positions (Å), forces (eV/Å, ±0.009) and work on the way back, half of force times distance (eV); atoms in the order of the SMILES, hydrogens last

O=c1cc(B(O)O)[nH]c(=O)[nH]1:

16
positions, relaxed positions, forces, work
O 2.527 -1.944 1.455 2.441 -1.864 1.351 -5.020 3.254 -2.347 0.468
C 1.557 -1.093 1.110 1.595 -1.038 1.076 5.443 -1.039 3.813 0.010
C 0.666 -1.055 -0.082 0.744 -1.052 -0.107 3.290 -1.477 2.630 0.093
C -0.148 -0.051 -0.294 -0.167 -0.076 -0.308 -1.281 -2.517 -3.750 0.070
B -1.061 -0.111 -1.603 -1.114 -0.031 -1.558 -1.387 4.636 2.448 0.277
O -1.945 1.067 -1.527 -1.988 1.013 -1.593 -1.405 -2.686 -3.794 0.228
O -0.930 -1.004 -2.539 -0.990 -1.013 -2.483 0.170 -1.397 -1.119 -0.030
N -0.322 0.838 0.608 -0.303 0.948 0.607 -0.397 5.224 3.702 0.282
C 0.495 1.085 1.761 0.447 1.069 1.754 3.806 -13.261 -9.482 0.048
O 0.251 1.804 2.517 0.320 1.981 2.539 -3.950 12.552 11.056 1.096
N 1.509 0.097 2.025 1.361 0.048 1.920 -6.511 -2.336 -11.149 1.124
H 0.853 -1.821 -0.759 0.864 -1.857 -0.812 0.072 -1.075 -1.080 0.048
H -2.650 1.043 -2.337 -2.573 1.061 -2.349 2.558 0.264 3.005 0.083
H -1.512 -1.001 -3.296 -1.579 -0.964 -3.236 -0.066 0.111 -0.018 0.004
H -0.982 1.623 0.536 -0.986 1.670 0.450 0.298 -0.846 -0.485 0.000
H 1.951 0.267 2.778 1.930 0.106 2.750 4.382 0.593 6.570 -0.186

Sum of the work: 3.616 eV. Energy above the relaxed shape: 3.659 eV